**Geometry (computed, gas phase, Å, at the energy minimum)**

CS(=O)(=O)c1cncc(NO)c1, C6H8N2O3S:

Rotational constants (GHz): 1.458, 0.557, 0.445

20
CS(=O)(=O)c1cncc(NO)c1
C 1.1733 -2.2857 1.4630
S -0.1294 -2.2605 0.2699
O 0.1752 -3.2345 -0.7343
O -1.3730 -2.2992 0.9803
C 0.0261 -0.6614 -0.4615
C 0.8104 -0.4953 -1.5947
N 0.9742 0.6998 -2.1711
C 0.3509 1.7382 -1.6257
C -0.4706 1.6553 -0.4950
N -1.1561 2.8072 -0.0707
O -1.5014 2.7297 1.3033
C -0.6368 0.4188 0.1093
H 2.1248 -2.1779 0.9503
H 1.1092 -3.2549 1.9529
H 1.0138 -1.4845 2.1792
H 1.3046 -1.3414 -2.0503
H 0.4973 2.6960 -2.1130
H -0.5739 3.6297 -0.1656
H -2.4570 2.8277 1.2938
H -1.2614 0.2930 0.9801

CN(C1(/C=C/F)CC1)[C@@]1(C(C)(C)C)NCC[C@@]1(C#N)B(O)O, C15H25BFN3O2:

Rotational constants (GHz): 0.393, 0.274, 0.234

47
CN(C1(/C=C/F)CC1)[C@@]1(C(C)(C)C)NCC[C@@]1(C#N)B(O)O
C -0.6988 -0.8614 -1.8925
N -0.0567 -0.8411 -0.5997
C 0.9462 -1.8485 -0.3886
C 2.3448 -1.4855 -0.7509
C 3.3594 -1.5496 0.0964
F 4.6079 -1.1993 -0.2750
C 0.5123 -3.2530 -0.7589
C 0.7361 -2.8877 0.6779
C -0.2405 0.2898 0.3134
C -1.7578 0.3806 0.7832
C -2.2283 -1.0188 1.1974
C -1.9381 1.2762 2.0219
C -2.7251 0.8759 -0.3023
N 0.6332 0.0546 1.4595
C 1.4728 1.2029 1.7543
C 1.7569 1.7364 0.3693
C 0.3667 1.6510 -0.3145
C -0.3545 2.8737 0.0399
N -0.8697 3.9040 0.1710
B 0.5514 1.7541 -1.9103
O 1.5658 1.0634 -2.4917
O -0.1899 2.5800 -2.6978
H -1.0468 0.1291 -2.1815
H -1.5780 -1.5173 -1.9247
H -0.0013 -1.1984 -2.6593
H 2.5226 -1.1157 -1.7526
H 3.3095 -1.8519 1.1312
H -0.5072 -3.3880 -1.0879
H 1.2440 -3.8788 -1.2472
H 1.6029 -3.2922 1.1765
H -0.1365 -2.7757 1.2987
H -2.1430 -1.7332 0.3815
H -1.6659 -1.4041 2.0497
H -3.2742 -0.9630 1.5020
H -1.3143 0.9585 2.8570
H -2.9751 1.1924 2.3494
H -1.7453 2.3265 1.8340
H -2.4009 1.8005 -0.7754
H -2.8900 0.1292 -1.0739
H -3.6911 1.0804 0.1611
H 0.1247 -0.2871 2.2584
H 2.3791 0.8874 2.2720
H 0.9722 1.9668 2.3641
H 2.4457 1.0787 -0.1533
H 2.1513 2.7505 0.3628
H 1.6224 1.2626 -3.4296
H -0.7989 3.1450 -2.2149

CN(C1(/C=C/F)CC1)[C@@]1(C(C)(C)C)NCC[C@]1(C#N)B(O)O, C15H25BFN3O2:

Rotational constants (GHz): 0.486, 0.220, 0.204

47
CN(C1(/C=C/F)CC1)[C@@]1(C(C)(C)C)NCC[C@]1(C#N)B(O)O
C 0.0757 -2.1672 -0.4610
N 0.2823 -1.0012 0.3875
C -0.0748 -1.3245 1.7550
C -1.5212 -1.4905 2.1004
C -2.0945 -2.6786 2.2210
F -3.4011 -2.8025 2.5068
C 0.8799 -2.2849 2.4254
C 0.8094 -0.8628 2.8883
C 0.0733 0.3709 -0.1832
C -1.1380 0.5199 -1.1937
C -2.4340 0.0914 -0.5045
C -1.3226 1.9915 -1.5991
C -1.0091 -0.2642 -2.5106
N -0.1027 1.3393 0.8890
C 1.1686 1.9378 1.3166
C 2.2417 1.2288 0.5034
C 1.4783 0.8334 -0.7844
C 2.1785 -0.2540 -1.4574
N 2.7772 -1.0248 -2.0825
B 1.5527 2.0848 -1.7994
O 1.8213 1.9497 -3.1266
O 1.4874 3.3419 -1.2874
H 0.4810 -2.0070 -1.4509
H 0.6164 -3.0059 -0.0243
H -0.9768 -2.4605 -0.5507
H -2.1420 -0.6118 2.2319
H -1.6030 -3.6338 2.1079
H 0.4782 -3.0556 3.0641
H 1.7503 -2.5592 1.8491
H 1.6522 -0.2355 2.6588
H 0.3196 -0.6586 3.8301
H -2.4095 -0.9455 -0.1801
H -2.6476 0.7258 0.3562
H -3.2613 0.2021 -1.2065
H -2.3276 2.1046 -2.0076
H -1.2085 2.6638 -0.7547
H -0.6434 2.2899 -2.3968
H -0.0147 -0.1878 -2.9496
H -1.7095 0.1647 -3.2285
H -1.2565 -1.3156 -2.4096
H -0.6039 0.9387 1.6639
H 1.1664 3.0026 1.0922
H 1.3212 1.8176 2.3889
H 3.1019 1.8622 0.2960
H 2.5870 0.3218 0.9950
H 1.9900 1.0463 -3.4054
H 1.6114 4.0025 -1.9732

CN(C1(/C=C\F)CC1)[C@@]1(C(C)(C)C)NCC[C@]1(C#N)B(O)O, C15H25BFN3O2:

Rotational constants (GHz): 0.443, 0.246, 0.224

47
CN(C1(/C=C\F)CC1)[C@@]1(C(C)(C)C)NCC[C@]1(C#N)B(O)O
C -2.0330 0.0582 -1.0402
N -0.5916 -0.1011 -0.9673
C 0.0411 0.4926 -2.1271
C -0.2732 1.9219 -2.4246
C 0.5175 2.9127 -2.8175
F 1.8544 2.8048 -2.9424
C 1.2881 -0.1197 -2.6847
C -0.0137 -0.3977 -3.3672
C 0.0719 -0.2516 0.3492
C 0.0866 -1.7705 0.7562
C 0.9062 -2.5627 -0.2657
C -1.3157 -2.3849 0.7839
C 0.7055 -2.0279 2.1350
N 1.4305 0.2451 0.2331
C 1.4024 1.7124 0.3566
C 0.0054 2.0944 0.8801
C -0.5257 0.7569 1.4525
C -1.9663 0.7760 1.6624
N -3.0730 0.7843 2.0100
B 0.0812 0.6539 2.9439
O -0.6902 0.5303 4.0549
O 1.4211 0.8334 3.1236
H -2.5492 -0.5766 -0.3326
H -2.3769 1.0844 -0.8624
H -2.3525 -0.2285 -2.0435
H -1.3192 2.2026 -2.3854
H 0.1703 3.9024 -3.0728
H 1.7342 -0.9044 -2.1027
H 1.9859 0.5429 -3.1689
H -0.4629 -1.3696 -3.2215
H -0.2114 0.0796 -4.3157
H 1.9476 -2.2445 -0.2844
H 0.4879 -2.4534 -1.2638
H 0.8771 -3.6203 0.0007
H -1.2367 -3.4058 1.1594
H -1.7462 -2.4371 -0.2133
H -2.0001 -1.8468 1.4402
H 1.7073 -1.6174 2.2487
H 0.0819 -1.6608 2.9507
H 0.7829 -3.1065 2.2735
H 1.9613 -0.1242 1.0082
H 2.1794 2.0229 1.0497
H 1.5966 2.1779 -0.6049
H -0.6392 2.4343 0.0716
H 0.0456 2.8815 1.6323
H -1.6340 0.4803 3.8737
H 1.6409 0.8261 4.0586

O=C(Nc1cccc2ccccc12)[C@@H]1NCN(C(=O)O)C[C@H]1F, C16H16FN3O3:

Rotational constants (GHz): 0.448, 0.195, 0.153

39
O=C(Nc1cccc2ccccc12)[C@@H]1NCN(C(=O)O)C[C@H]1F
O -2.4126 1.6484 -0.7430
C -1.8604 0.5644 -0.8331
N -1.1709 -0.0711 0.1389
C -0.9350 0.3761 1.4514
C -1.7704 1.2780 2.0675
C -1.5177 1.6822 3.3947
C -0.4486 1.1856 4.0896
C 0.4345 0.2637 3.4759
C 1.5593 -0.2456 4.1699
C 2.4297 -1.1141 3.5642
C 2.2128 -1.5078 2.2275
C 1.1271 -1.0388 1.5312
C 0.2051 -0.1474 2.1358
C -1.9071 -0.2016 -2.1666
N -1.1602 -1.4634 -2.1377
C 0.0540 -1.4552 -2.9622
N 0.7553 -0.2202 -2.7295
C 1.8880 -0.2338 -1.9859
O 2.4256 -1.2252 -1.5405
O 2.3745 1.0121 -1.7966
C 0.0744 1.0064 -3.1303
C -1.4166 0.7537 -3.2467
F -1.7051 0.1864 -4.4892
H -0.7977 -0.9613 -0.1627
H -2.6131 1.6760 1.5270
H -2.1885 2.3899 3.8605
H -0.2586 1.4925 5.1093
H 1.7214 0.0725 5.1915
H 3.2865 -1.4911 4.1044
H 2.9085 -2.1743 1.7382
H 1.0156 -1.3445 0.5006
H -2.9623 -0.3980 -2.3564
H -1.7564 -2.2262 -2.4246
H 0.6984 -2.2743 -2.6616
H -0.1723 -1.5308 -4.0274
H 3.1561 0.8951 -1.2457
H 0.2366 1.7696 -2.3727
H 0.4501 1.3803 -4.0839
H -1.9599 1.6920 -3.1818